Computed conformers (gas phase, atoms numbered as in the SMILES, hydrogens last, ±0.1 kcal/mol)

**COC(=O)[C@@H]1CO[C@@H](S)C1**

| conformer | shape | relative energy (kcal/mol) |
| --- | --- | --- |
| 1 | C1-O2-C3-O4 -1°; O2-C3-C5-C6 -68°; O7-C8-S9-H18 -64° | 0.00 |
| 2 | C1-O2-C3-O4 -2°; O2-C3-C5-C6 -73°; O7-C8-S9-H18 -59° | 0.20 |
| 3 | C1-O2-C3-O4 0°; O2-C3-C5-C6 177°; O7-C8-S9-H18 -57° | 0.62 |
| 4 | C1-O2-C3-O4 -1°; O2-C3-C5-C6 -71°; O7-C8-S9-H18 75° | 1.81 |
| 5 | C1-O2-C3-O4 0°; O2-C3-C5-C6 -77°; O7-C8-S9-H18 163° | 2.24 |

**COC(=O)[C@@H]1CO[C@@H](SC)C1**

| conformer | shape | relative energy (kcal/mol) |
| --- | --- | --- |
| 1 | C1-O2-C3-O4 -1°; O2-C3-C5-C6 -69°; O7-C8-S9-C10 -62° | 0.00 |
| 2 | C1-O2-C3-O4 -1°; O2-C3-C5-C6 -74°; O7-C8-S9-C10 -59° | 0.28 |
| 3 | C1-O2-C3-O4 0°; O2-C3-C5-C6 -179°; O7-C8-S9-C10 -58° | 0.67 |
| 4 | C1-O2-C3-O4 1°; O2-C3-C5-C6 -171°; O7-C8-S9-C10 -65° | 2.91 |

**COC(=O)[C@@H]1CO[C@H](SC)C1**

| conformer | shape | relative energy (kcal/mol) |
| --- | --- | --- |
| 1 | C1-O2-C3-O4 0°; O2-C3-C5-C6 -59°; O7-C8-S9-C10 61° | 0.00 |
| 2 | C1-O2-C3-O4 0°; O2-C3-C5-C6 -73°; O7-C8-S9-C10 62° | 0.00 |
| 3 | C1-O2-C3-O4 3°; O2-C3-C5-C6 153°; O7-C8-S9-C10 55° | 0.32 |
| 4 | C1-O2-C3-O4 0°; O2-C3-C5-C6 170°; O7-C8-S9-C10 61° | 0.53 |
| 5 | C1-O2-C3-O4 -1°; O2-C3-C5-C6 -64°; O7-C8-S9-C10 -60° | 1.60 |

**COC(=O)[C@@H]1CO[C@@H]([N+](=O)[O-])C1**

| conformer | shape | relative energy (kcal/mol) |
| --- | --- | --- |
| 1 | C1-O2-C3-O4 0°; O2-C3-C5-C6 -75°; O7-C8-N9-O10 30° | 0.00 |
| 2 | C1-O2-C3-O4 0°; O2-C3-C5-C6 -110°; O7-C8-N9-O10 27° | 0.09 |
| 3 | C1-O2-C3-O4 -1°; O2-C3-C5-C6 -71°; O7-C8-N9-O10 -152° | 0.28 |
| 4 | C1-O2-C3-O4 0°; O2-C3-C5-C6 64°; O7-C8-N9-O10 26° | 1.22 |

**COC(=O)[C@@H]1CO[C@H]([N+](=O)[O-])C1**

| conformer | shape | relative energy (kcal/mol) |
| --- | --- | --- |
| 1 | C1-O2-C3-O4 -3°; O2-C3-C5-C6 -45°; O7-C8-N9-O10 155° | 0.00 |
| 2 | C1-O2-C3-O4 5°; O2-C3-C5-C6 138°; O7-C8-N9-O10 158° | 0.09 |
| 3 | C1-O2-C3-O4 0°; O2-C3-C5-C6 -61°; O7-C8-N9-O10 160° | 0.85 |
| 4 | C1-O2-C3-O4 -1°; O2-C3-C5-C6 165°; O7-C8-N9-O10 159° | 1.52 |

**CO[C@@H]1C[C@H](C=O)CO1**

| conformer | shape | relative energy (kcal/mol) |
| --- | --- | --- |
| 1 | C1-O2-C3-C4 176°; C4-C5-C6-O7 -146° | 0.00 |
| 2 | C1-O2-C3-C4 179°; C4-C5-C6-O7 126° | 0.19 |
| 3 | C1-O2-C3-C4 -73°; C4-C5-C6-O7 44° | 2.95 |